## Calculated bonds broken and formed (gas phase, 298.15 K, bond dissociation enthalpies in kcal/mol, machine-learned potential, ±0.6 kcal/mol)

CCNS(=O)(=O)c1cccc(OC)c1 + C → CCNS(C)(=O)=O + COc1ccccc1: ΔH 3.3 kcal/mol
  broken: S-C in CCNS(=O)(=O)c1cccc(OC)c1 85.1, C-H in C 104.7
  formed: S-C in CCNS(C)(=O)=O 74.1, C-H in COc1ccccc1 112.4